Conformers of C=C(c1ccnnc1)S(=O)(=O)Nc1ccc(C)nn1 (computed, isolated molecules, atoms numbered as in the SMILES, hydrogens last, ±0.1 kcal/mol)

conformer: shape | energy above the lowest (kcal/mol)
1: C1-C2-C3-C4 121°; C1-C2-S9-O10 -142°; C2-S9-N12-C13 52°; S9-N12-C13-C14 60° | 0.00
2: C1-C2-C3-C4 -61°; C1-C2-S9-O10 -135°; C2-S9-N12-C13 57°; S9-N12-C13-C14 56° | 0.01
3: C1-C2-C3-C4 60°; C1-C2-S9-O10 3°; C2-S9-N12-C13 59°; S9-N12-C13-C14 62° | 2.01